Conformers of COC(=O)[C@H]1CCC(=O)[C@H](CO)C1 (calculated, gas phase, atoms numbered as in the SMILES, hydrogens last, machine-learned potential, ±0.004 eV)

conformer: shape | energy above the lowest (eV)
1: C1-O2-C3-O4 -1°; O2-C3-C5-C6 55°; C8-C10-C11-O12 -61°; C10-C11-O12-H25 69°; hydrogen bond O12-H···O9 2.16 Å | 0.000
2: C1-O2-C3-O4 1°; O2-C3-C5-C6 -177°; C8-C10-C11-O12 -62°; C10-C11-O12-H25 68°; hydrogen bond O12-H···O9 2.15 Å | 0.002
3: C1-O2-C3-O4 0°; O2-C3-C5-C6 -178°; C8-C10-C11-O12 175°; C10-C11-O12-H25 -179° | 0.108
4: C1-O2-C3-O4 1°; O2-C3-C5-C6 -174°; C8-C10-C11-O12 179°; C10-C11-O12-H25 -73° | 0.139